Binding of pairs of molecules, computed (isolated molecules, best geometry found, against the relaxed molecules far apart, machine-learned potential, ±0.4 kJ/mol):

pair: binding energy (kJ/mol); closest contact
N/C=C/CCO with fluorobenzene (Fc1ccccc1): 14; H···F 2.09 Å